Enthalpies of isomers (calculated, gas phase, 298.15 K):

**C9H9N5OS (±0.011 eV)**

isomer	relative enthalpy (eV)
OCCc1nccnc1/C=C/c1nnns1	0.000
OCCc1nccnc1/C=C\c1nnns1	0.041

**C9H15FN2O (±0.01 eV)**

isomer	relative enthalpy (eV)
CC(=O)[C@@H]1CC[C@@H]2NCC[C@]2(F)N1	0.000
CC(=O)[C@@H]1CC[C@@H]2NCC[C@@]2(F)N1	0.081
CC(=O)[C@@H]1CC[C@H]2NCC[C@@]2(F)N1	0.072
CC(=O)[C@@H]1CC[C@H]2NCC[C@]2(F)N1	0.021

**C6H13N3O2 (±0.009 eV)**

isomer	relative enthalpy (eV)
NC[C@@H]1CCC[C@H]([N+](=O)[O-])N1	0.172
NC[C@@H]1CCC[C@@H]([N+](=O)[O-])N1	0.000

**C5H11ClN2O (±0.018 eV)**

isomer	relative enthalpy (eV)
CN(CCN)C(=O)CCl	0.699
CN(C)CC(=O)NCCl	0.664
CN(C)C/C(CCl)=N\O	2.730
CO/C(CN)=N/CCCl	1.348
CC(=O)NC[C@@H](N)CCl	0.073
CN(CCl)C(=O)CCN	0.479
CN(C)CNC(=O)CCl	0.699
CC(=O)N[C@@H](N)CCCl	0.000

**C8H14O2 (±0.02 eV)**

isomer	relative enthalpy (eV)
CC(C)(C)/C=C/CC(=O)O	0.515
CC(=O)OC1CCCCC1	0.049
O=C[C@@H]1CC[C@H](CCO)C1	1.164
C=C[C@@H](CC)OC/C=C\O	2.345
COC(=O)/C=C/C(C)(C)C	0.870
C=CCC(=O)O[C@@H](C)CC	0.919
O=C[C@H]1CC[C@H](CO)CC1	0.947
CC[C@@H]1CCC[C@H]1C(=O)O	0.000

**C6H7ClO2S (±0.02 eV)**

isomer	relative enthalpy (eV)
OC(O)(Cl)Cc1cccs1	0.000
C=C/C=C(\Cl)C(=O)[S@@](C)=O	2.213
C[S@@](=O)c1ccc(CCl)o1	1.770

**C7H7F3O4 (±0.01 eV)**

isomer	relative enthalpy (eV)
O=C(O)CCC(=O)/C=C(\O)C(F)(F)F	0.000
O=C(O)CCC(=O)/C=C(/O)C(F)(F)F	0.565

**C10H16O3 (±0.01 eV)**

isomer	relative enthalpy (eV)
CC(=O)CCC(=O)/C=C(\O)C(C)C	0.000
CC(=O)CCC(=O)/C=C(/O)C(C)C	0.449